Computed bond lengths and angles (isolated molecules, atoms numbered as in the SMILES, hydrogens last)

NS(=O)(=O)C(=O)c1cc(Oc2cnon2)ncc1S(N)(=O)=O

bond	length (Å)
N1-S2	1.613
S2=O3	1.431
S2=O4	1.422
S2-C5	1.844
C5=O6	1.195
C5-C7	1.500
C7:C8	1.381
C8:C9	1.397
C9-O10	1.358
O10-C11	1.356
C11:C12	1.419
C12:N13	1.299
N13:O14	1.372
O14:N15	1.364
C9:N16	1.314
N16:C17	1.338
C17:C18	1.384
C18-S19	1.768
S19-N20	1.614
S19=O21	1.433
S19=O22	1.421
C18:C7	1.402
N15:C11	1.298

angle	value (degrees)
N1-S2-O3	108.4
N1-S2-O4	108.2
N1-S2-C5	105.5
O3-S2-O4	121.0
O3-S2-C5	107.6
O4-S2-C5	105.1
S2-C5-O6	118.1
S2-C5-C7	117.4
O6-C5-C7	124.0
C5-C7-C8	116.8
C5-C7-C18	124.5
C8-C7-C18	118.7
C7-C8-C9	117.4
C8-C9-O10	115.4

NS(=O)(=O)C(=O)c1nnccc1NCc1ncncn1

bond	length (Å)
N1-S2	1.620
S2=O3	1.421
S2=O4	1.424
S2-C5	1.849
C5=O6	1.207
C5-C7	1.478
C7:N8	1.334
N8:N9	1.317
N9:C10	1.342
C10:C11	1.378
C11:C12	1.402
C12-N13	1.341
N13-C14	1.436
C14-C15	1.502
C15:N16	1.334
N16:C17	1.329
C17:N18	1.334
N18:C19	1.328
C19:N20	1.335
C12:C7	1.423
N20:C15	1.328

angle	value (degrees)
N1-S2-O3	107.1
N1-S2-O4	108.3
N1-S2-C5	108.6
O3-S2-O4	122.7
O3-S2-C5	106.0
O4-S2-C5	103.5
S2-C5-O6	117.2
S2-C5-C7	118.9
O6-C5-C7	123.7
C5-C7-N8	115.6
C5-C7-C12	121.2
N8-C7-C12	123.2
C7-N8-N9	122.1
N8-N9-C10	117.2

NS(=O)(=O)C(=O)c1nncs1

bond	length (Å)
N1-S2	1.615
S2=O3	1.423
S2=O4	1.418
S2-C5	1.840
C5=O6	1.199
C5-C7	1.484
C7:N8	1.306
N8:N9	1.359
N9:C10	1.305
C10:S11	1.709
S11:C7	1.717

angle	value (degrees)
N1-S2-O3	108.1
N1-S2-O4	107.7
N1-S2-C5	106.8
O3-S2-O4	123.5
O3-S2-C5	103.2
O4-S2-C5	106.6
S2-C5-O6	120.6
S2-C5-C7	117.0
O6-C5-C7	122.4
C5-C7-N8	124.3
C5-C7-S11	121.2
N8-C7-S11	114.4
C7-N8-N9	112.6
N8-N9-C10	111.4

NS(=O)(=O)C(=O)n1cnc(F)c1

bond	length (Å)
N1-S2	1.609
S2=O3	1.422
S2=O4	1.422
S2-C5	1.835
C5=O6	1.200
C5-N7	1.380
N7:C8	1.387
C8:N9	1.299
N9:C10	1.368
C10-F11	1.315
C10:C12	1.353
C12:N7	1.398

angle	value (degrees)
N1-S2-O3	108.1
N1-S2-O4	108.1
N1-S2-C5	103.9
O3-S2-O4	122.6
O3-S2-C5	106.2
O4-S2-C5	106.3
S2-C5-O6	120.4
S2-C5-N7	115.5
O6-C5-N7	124.1
C5-N7-C8	129.1
C5-N7-C12	124.0
C8-N7-C12	106.9
N7-C8-N9	111.6
C8-N9-C10	104.8

NS(=O)(=O)[C@@](Br)(N/C=C/n1ncnn1)c1nccs1

bond	length (Å)
N1-S2	1.622
S2=O3	1.426
S2=O4	1.419
S2-C5	1.841
C5-Br6	1.990
C5-N7	1.412
N7-C8	1.392
C8=C9	1.333
C9-N10	1.406
N10:N11	1.326
N11:C12	1.326
C12:N13	1.348
N13:N14	1.310
C5-C15	1.505
C15:N16	1.309
N16:C17	1.368
C17:C18	1.364
C18:S19	1.705
N14:N10	1.325
S19:C15	1.716

angle	value (degrees)
N1-S2-O3	106.9
N1-S2-O4	108.5
N1-S2-C5	104.9
O3-S2-O4	123.2
O3-S2-C5	105.2
O4-S2-C5	106.7
S2-C5-Br6	104.7
S2-C5-N7	106.7
S2-C5-C15	110.4
Br6-C5-N7	112.3
Br6-C5-C15	109.1
N7-C5-C15	113.3
C5-N7-C8	119.7
N7-C8-C9	123.0

NS(=O)(=O)[C@@H](C(=O)c1ccc[nH]1)c1nc(OC=O)cc2c1CO2

bond	length (Å)
N1-S2	1.618
S2=O3	1.423
S2=O4	1.426
S2-C5	1.826
C5-C6	1.521
C6=O7	1.223
C6-C8	1.445
C8:C9	1.388
C9:C10	1.407
C10:C11	1.384
C11:N12	1.353
C5-C13	1.496
C13:N14	1.356
N14:C15	1.314
C15-O16	1.395
O16-C17	1.349
C17=O18	1.197
C15:C19	1.399
C19:C20	1.375
C20:C21	1.387
C21-C22	1.502
C22-O23	1.506
N12:C8	1.370
C21:C13	1.368
O23-C20	1.360

angle	value (degrees)
N1-S2-O3	107.8
N1-S2-O4	106.9
N1-S2-C5	106.2
O3-S2-O4	122.3
O3-S2-C5	106.4
O4-S2-C5	106.3
S2-C5-C6	108.4
S2-C5-C13	107.8
C6-C5-C13	114.6
C5-C6-O7	121.2
C5-C6-C8	117.4
O7-C6-C8	121.4
C6-C8-C9	133.7
C6-C8-N12	118.8